Calculated bonds broken and formed (isolated molecules, 298.15 K, bond dissociation enthalpies in kJ/mol, ±2 kJ/mol)

COC(=O)c1ccc(F)nc1 + water (O) → COC(=O)O + 2-fluoropyridine (Fc1ccccn1); broken C-C in COC(=O)c1ccc(F)nc1 457, O-H in water (O) 496; formed C-O in COC(=O)O 468, C-H in 2-fluoropyridine (Fc1ccccn1) 480; ΔH 953 - 948 = 5 kJ/mol

CCc1cccc(CCO)c1 + chloromethane (CCl) → CCc1cccc(CCOC)c1 + hydrogen chloride (Cl); broken O-H in CCc1cccc(CCO)c1 443, C-Cl in chloromethane (CCl) 350; formed O-C in CCc1cccc(CCOC)c1 350, H-Cl in hydrogen chloride (Cl) 431; ΔH 793 - 781 = 12 kJ/mol

NCCc1cccc(C(F)(F)F)c1 + chloromethane (CCl) → CCCN + FC(F)(F)c1cccc(Cl)c1; broken C-C in NCCc1cccc(C(F)(F)F)c1 438, C-Cl in chloromethane (CCl) 350; formed C-C in CCCN 375, C-Cl in FC(F)(F)c1cccc(Cl)c1 404; ΔH 788 - 779 = 9 kJ/mol

O=C(CCC(=O)C1CO1)c1ccncc1 + ammonia (N) → NCCC(=O)c1ccncc1 + formyloxirane (O=CC1CO1); broken C-C in O=C(CCC(=O)C1CO1)c1ccncc1 371, N-H in ammonia (N) 449; formed C-N in NCCC(=O)c1ccncc1 364, C-H in formyloxirane (O=CC1CO1) 382; ΔH 820 - 746 = 74 kJ/mol